Calculated forces (±0.009 eV/Å), one bond to hydrogen stretched or pressed. Atoms in the order of the SMILES, hydrogens last

| molecule | bond | relaxed length (Å) | length (Å) | force on H, away from its neighbour (eV/Å) | energy above the relaxed shape (eV) |
| --- | --- | --- | --- | --- | --- |
| C=CC/C=C(/CC#N)C1CC1 | C10–H21 | 1.080 | 1.403 | -4.728 | 1.035 |
| CC(=O)CCc1ccc(C(F)(F)F)cc1 | C14–H25 | 1.080 | 0.993 | 3.903 | 0.154 |
| Cl[C@@H]1C=C[C@H]([C@H]2CO2)C=C1 | C3–H12 | 1.082 | 1.190 | -2.783 | 0.167 |
| N#CCC(=O)/N=C\CCO | C3–H11 | 1.089 | 1.415 | -4.531 | 1.002 |
| C/C=C\C(F)(F)F | C1–H10 | 1.090 | 1.308 | -3.930 | 0.526 |
| C=CCC/C(O)=C/C(N)=O | C2–H13 | 1.084 | 1.194 | -2.714 | 0.163 |
| C#CC/C(O)=C/C(=O)COC(C)=O | C12–H23 | 1.090 | 1.003 | 3.661 | 0.144 |
| COCCC[C@H](Cl)c1ccco1 | C5–H20 | 1.088 | 1.001 | 3.784 | 0.152 |